# Vibrations of CC(=O)[C@H]1CCC[C@@H](C(=O)O)N1, C8H13NO3, computed (isolated molecules, harmonic)

Frequencies (harmonic, cm-1): 56, 66, 113, 118, 133, 144, 237, 277, 293, 320, 340, 435, 464, 495, 531, 588, 601, 640, 731, 756, 832, 847, 883, 895, 921, 957, 971, 979, 1016, 1045, 1076, 1128, 1162, 1163, 1174, 1206, 1218, 1235, 1293, 1319, 1327, 1330, 1371, 1381, 1385, 1387, 1405, 1422, 1471, 1479, 1486, 1492, 1500, 1502, 1777, 1846, 2999, 3023, 3026, 3036, 3041, 3044, 3082, 3090, 3115, 3116, 3165, 3466, 3609
Zero-point energy: 5.767 eV
Entropy at 298.15 K (vibrations below 60 cm^-1 counted as 60): 447.7 J/(mol K)
Rotational constants (GHz): 1.602, 0.592, 0.469